Enthalpies of isomers (computed, isolated molecules, 298.15 K, machine-learned potential, ±0.016 eV):

**C8H13NO**

{"isomer": "C[C@H]1CC(=O)N(C2CC2)C1", "enthalpy_above_the_lowest_of_these_ev": 0.314}
{"isomer": "C=C/C=C(\\N)C(=O)C(C)C", "enthalpy_above_the_lowest_of_these_ev": 0.539}
{"isomer": "C=C[C@H]1CC(=O)N(CC)C1", "enthalpy_above_the_lowest_of_these_ev": 0.000}
{"isomer": "CN1C[C@H](C2CC2)CC1=O", "enthalpy_above_the_lowest_of_these_ev": 0.313}

**C5H11NO3S3**

{"isomer": "CS[C@]1(S(N)(=O)=O)OCCCS1", "enthalpy_above_the_lowest_of_these_ev": 0.941}
{"isomer": "CC(=O)NCSSCS(C)(=O)=O", "enthalpy_above_the_lowest_of_these_ev": 0.000}

**C4H10N2**

{"isomer": "C1CNCCN1", "enthalpy_above_the_lowest_of_these_ev": 0.277}
{"isomer": "N[C@H]1CCCN1", "enthalpy_above_the_lowest_of_these_ev": 0.000}
{"isomer": "NN1CCCC1", "enthalpy_above_the_lowest_of_these_ev": 0.949}
{"isomer": "C1CNCNC1", "enthalpy_above_the_lowest_of_these_ev": 0.190}
{"isomer": "N[C@H]1CCNC1", "enthalpy_above_the_lowest_of_these_ev": 0.168}

**C14H21NOS**

{"isomer": "c1csc(CCC[C@H]2CCC[C@H]3OCC[C@H]23)n1", "enthalpy_above_the_lowest_of_these_ev": 0.008}
{"isomer": "c1csc(CCC[C@H]2CCC[C@H]3OCC[C@@H]23)n1", "enthalpy_above_the_lowest_of_these_ev": 0.000}
{"isomer": "c1csc(CCC[C@H]2CCC[C@@H]3OCC[C@@H]23)n1", "enthalpy_above_the_lowest_of_these_ev": 0.157}
{"isomer": "c1csc(CCC[C@H]2CCC[C@@H]3OCC[C@H]23)n1", "enthalpy_above_the_lowest_of_these_ev": 0.091}